Distorted molecules: calculated positions (Å), relaxed positions (Å), forces (eV/Å, ±0.009) and work on the way back, half of force times distance (eV); atoms in the order of the SMILES, hydrogens last

CC#CCC(=O)[C@@H](O)[Si](C)(C)C:

28
positions, relaxed positions, forces, work
C 2.923 1.906 -2.202 2.923 1.906 -2.202 0.002 -0.002 -0.008 0.000
C 2.440 0.659 -1.618 2.440 0.659 -1.618 -0.007 -0.017 0.018 0.000
C 2.040 -0.364 -1.121 2.040 -0.364 -1.121 0.000 -0.036 0.097 0.000
C 1.547 -1.602 -0.526 1.547 -1.602 -0.526 0.321 0.063 2.194 0.000
C 0.062 -1.865 -0.728 0.062 -1.865 -0.728 0.059 0.028 0.132 0.000
O -0.348 -3.008 -0.795 -0.348 -3.008 -0.795 0.010 -0.011 -0.020 0.000
C -0.896 -0.723 -0.781 -0.896 -0.723 -0.781 -0.006 0.017 -0.017 0.000
O -2.190 -1.195 -1.127 -2.190 -1.195 -1.127 0.010 -0.017 -0.006 0.000
Si -1.112 0.155 0.914 -1.112 0.155 0.914 0.006 -0.004 0.014 0.000
C -1.464 -1.182 2.165 -1.464 -1.182 2.165 -0.011 -0.027 -0.023 0.000
C -2.570 1.293 0.705 -2.570 1.293 0.705 -0.015 -0.026 0.020 0.000
C 0.391 1.146 1.410 0.391 1.146 1.410 0.009 0.003 0.013 0.000
H 2.696 1.947 -3.266 2.696 1.947 -3.266 -0.002 0.002 -0.004 0.000
H 4.001 1.994 -2.080 4.001 1.994 -2.080 0.002 -0.002 -0.001 0.000
H 2.456 2.762 -1.720 2.456 2.762 -1.720 -0.003 0.007 0.001 0.000
H 1.738 -1.590 0.661 1.720 -1.591 0.554 -0.409 -0.039 -2.498 0.137
H 2.075 -2.468 -0.920 2.075 -2.468 -0.920 0.031 -0.005 0.100 0.000
H -0.538 -0.004 -1.525 -0.538 -0.004 -1.525 -0.005 -0.002 0.007 0.000
H -2.097 -2.158 -1.175 -2.097 -2.158 -1.175 -0.005 0.010 0.001 0.000
H -0.601 -1.834 2.311 -0.601 -1.834 2.311 -0.001 0.001 -0.003 0.000
H -1.719 -0.749 3.132 -1.719 -0.749 3.132 -0.008 0.008 0.014 0.000
H -2.300 -1.802 1.839 -2.300 -1.802 1.839 0.015 0.017 0.009 0.000
H -3.436 0.736 0.352 -3.436 0.736 0.352 0.009 0.011 0.005 0.000
H -2.824 1.770 1.653 -2.824 1.770 1.653 0.005 -0.005 -0.009 0.000
H -2.354 2.079 -0.018 -2.354 2.079 -0.018 0.005 0.018 -0.020 0.000
H 0.640 1.890 0.653 0.640 1.890 0.653 0.002 0.009 -0.004 0.000
H 1.277 0.533 1.573 1.277 0.533 1.573 -0.011 0.002 -0.003 0.000
H 0.178 1.675 2.343 0.178 1.675 2.343 -0.001 -0.002 -0.008 0.000

Sum of the work: 0.137 eV. Energy above the relaxed shape: 0.152 eV

C=C(C)COCOCc1ccc(C(F)(F)F)cc1:

33
positions, relaxed positions, forces, work
C -1.842 -1.066 0.986 -1.862 -1.077 0.961 1.009 -6.412 0.522 0.019
C -2.094 0.189 1.055 -2.051 0.242 0.923 0.606 4.830 -1.907 0.267
C -3.292 0.905 0.423 -3.303 0.879 0.406 -0.421 -0.886 3.294 -0.014
C -0.989 1.136 1.489 -0.992 1.170 1.433 0.394 -0.552 -5.371 0.140
O -0.709 2.221 0.387 -0.694 2.130 0.419 -0.496 -2.815 1.620 0.150
C 0.339 3.042 0.779 0.316 3.011 0.796 -1.514 1.542 2.037 0.011
O 1.622 2.547 0.920 1.582 2.417 0.881 -0.714 -2.339 -1.453 0.195
C 1.983 1.857 -0.336 2.056 1.916 -0.364 2.864 3.723 -0.964 0.228
C 1.634 0.418 -0.641 1.684 0.474 -0.593 3.423 4.723 5.144 0.341
C 0.833 0.146 -1.586 0.841 0.103 -1.635 -5.948 -2.286 -6.828 0.193
C 0.373 -1.198 -1.807 0.507 -1.231 -1.836 4.647 3.700 4.006 0.192
C 1.031 -2.069 -0.958 1.016 -2.200 -0.984 -3.775 -5.176 -3.010 0.406
C 0.538 -3.542 -1.191 0.620 -3.636 -1.143 4.969 1.468 5.484 0.266
F 1.640 -4.431 -0.922 1.650 -4.464 -0.933 -1.518 1.036 -0.480 -0.022
F 0.082 -3.807 -2.280 0.139 -3.899 -2.361 -1.762 -1.217 -6.298 0.261
F -0.382 -3.835 -0.319 -0.335 -3.985 -0.263 -1.157 -0.566 1.845 0.067
C 1.811 -1.869 0.096 1.858 -1.843 0.067 3.366 2.643 1.994 0.085
C 2.144 -0.479 0.221 2.190 -0.512 0.255 1.329 -3.626 3.329 0.147
H -2.630 -1.923 0.553 -2.628 -1.765 0.629 2.261 2.462 1.311 0.247
H -0.798 -1.448 1.490 -0.935 -1.501 1.321 -2.813 0.641 -1.551 0.307
H -3.903 0.070 0.156 -4.034 0.127 0.118 -1.019 -0.109 -0.437 0.072
H -3.796 1.487 1.278 -3.748 1.528 1.163 0.491 -0.661 -1.461 0.082
H -3.117 1.541 -0.405 -3.081 1.506 -0.457 0.595 0.529 -0.586 0.017
H -1.259 1.559 2.325 -1.353 1.707 2.320 -1.571 3.172 4.296 0.298
H -0.068 0.684 1.685 -0.094 0.615 1.703 1.331 -1.064 -0.069 0.019
H 0.056 3.430 1.806 0.129 3.427 1.788 0.612 0.081 -1.031 0.031
H 0.332 3.818 0.020 0.318 3.797 0.038 0.045 0.367 -0.064 -0.005
H 1.752 2.599 -1.206 1.680 2.536 -1.183 -0.390 -1.462 1.250 0.074
H 3.093 2.084 -0.259 3.141 2.014 -0.326 -0.908 -1.264 -0.293 0.032
H 0.442 0.908 -2.297 0.430 0.864 -2.285 0.397 -0.378 0.878 0.011
H -0.135 -1.436 -2.622 -0.150 -1.513 -2.645 -2.356 -1.269 -3.025 0.101
H 2.390 -2.643 0.689 2.255 -2.605 0.723 -1.352 0.944 -0.882 0.094
H 2.777 -0.224 1.116 2.847 -0.229 1.068 -0.623 0.219 -1.300 0.009

Sum of the work: 4.321 eV. Energy above the relaxed shape: 4.298 eV

CO/C=C(\O)C[SiH3]:

17
positions, relaxed positions, forces, work
C 0.044 2.111 -2.217 0.044 2.111 -2.217 0.017 -0.045 -0.014 0.000
O 0.290 1.980 -0.827 0.290 1.980 -0.827 0.076 0.067 0.013 0.000
C -0.476 0.997 -0.240 -0.476 0.997 -0.240 0.161 0.014 0.031 0.000
C 0.088 0.205 0.674 0.088 0.205 0.674 -1.006 -0.745 0.340 0.000
O 1.377 0.253 1.042 1.411 0.326 0.988 2.117 3.261 -2.272 0.216
C -0.604 -0.874 1.424 -0.604 -0.874 1.424 -0.445 -0.078 -0.135 0.000
Si 0.180 -2.564 1.151 0.180 -2.564 1.151 0.006 0.044 0.006 0.000
H 0.646 2.941 -2.570 0.646 2.941 -2.570 0.012 0.008 -0.006 0.000
H 0.319 1.198 -2.748 0.319 1.198 -2.748 -0.002 0.016 0.006 0.000
H -1.011 2.326 -2.400 -1.011 2.326 -2.400 0.003 0.005 0.009 0.000
H -1.522 0.945 -0.509 -1.522 0.945 -0.509 0.008 -0.020 0.032 0.000
H 1.760 1.044 0.445 1.760 1.044 0.445 -0.890 -2.466 1.950 0.000
H -1.648 -0.919 1.112 -1.648 -0.919 1.112 -0.060 -0.053 0.043 0.000
H -0.592 -0.652 2.494 -0.592 -0.652 2.494 0.012 0.020 0.002 0.000
H 0.324 -2.809 -0.297 0.324 -2.809 -0.297 0.002 -0.007 -0.007 0.000
H 1.500 -2.659 1.798 1.500 -2.659 1.798 -0.007 -0.015 0.001 0.000
H -0.706 -3.596 1.727 -0.706 -3.596 1.727 -0.003 -0.007 0.004 0.000

Sum of the work: 0.216 eV. Energy above the relaxed shape: 0.237 eV